Bonds broken and formed, calculated (isolated molecules, 298.15 K, bond dissociation enthalpies in kcal/mol, from a machine-learned potential, ±0.5 kcal/mol)

CCc1cncc(O)c1 + ClCl (chlorine) → CC(Cl)c1cncc(O)c1 + Cl (hydrogen chloride)
Broken: C-H in CCc1cncc(O)c1 87.5, Cl-Cl in ClCl (chlorine) 57.8
Formed: C-Cl in CC(Cl)c1cncc(O)c1 72.0, H-Cl in Cl (hydrogen chloride) 103.0
ΔH = 145.3 - 175.0 = -29.7 kcal/mol